Geometry of O=CCCC(=O)c1ccc(Cl)cc1, C10H9ClO2 (calculated, isolated molecules, Å, at the energy minimum):

22
O=CCCC(=O)c1ccc(Cl)cc1
C -0.1776 -0.7097 0.5319
C 0.6436 -0.1119 1.6570
H -0.3830 3.3584 -1.7759
C -1.7071 0.3801 -2.7306
C 2.1414 -2.0785 2.0612
H 0.2477 -1.7975 2.9554
H -2.2728 -0.0467 -3.5450
C 1.0857 -1.1756 2.6390
H 0.0386 0.6498 2.1537
Cl -1.8600 2.6981 -4.1005
H 0.3291 1.9774 0.1402
O 2.7190 -1.8586 1.0248
C -0.2414 1.5227 -0.6563
H 2.3868 -2.9724 2.6597
H 1.5111 0.3912 1.2292
C -1.3091 -0.3924 -1.6525
C -0.5744 0.1695 -0.6064
H -1.5591 -1.4422 -1.6022
C -1.3660 1.7287 -2.7583
H 1.5055 -0.7262 3.5432
C -0.6361 2.3098 -1.7310
O -0.5220 -1.8739 0.5633

Rotational constants (GHz): 2.236, 0.276, 0.267